**Reaction enthalpies from bond strengths, computed (gas phase, 298.15 K, bond dissociation enthalpies in kcal/mol, ±0.5 kcal/mol)**

Cc1cc(N)[nH]n1 + O -> Nc1cc(CO)n[nH]1 + [H][H]: ΔH 22.4 kcal/mol
  broken: C-H in Cc1cc(N)[nH]n1 91.7, O-H in O 118.6
  formed: C-O in Nc1cc(CO)n[nH]1 83.8, H-H in [H][H] 104.1

CCC1C=CCCC1 + O -> OCC1C=CCCC1 + C: ΔH 8.4 kcal/mol
  broken: C-C in CCC1C=CCCC1 89.8, O-H in O 118.6
  formed: C-O in OCC1C=CCCC1 95.3, C-H in C 104.7